**Enthalpies of homolysis of CC(=O)Nc1cccc(O)n1 (calculated, isolated molecules, 298.15 K, ±0.5 kcal/mol)**

bond: radicals formed | enthalpy of homolysis (kcal/mol)
C-C: [CH3] + O=[C]Nc1cccc(O)n1 | 88.6
C-N: C[C]=O + [NH]c1cccc(O)n1 | 85.4
C-N: CC([NH])=O + Oc1ccc[c]n1 | 111.3
C-O: CC(=O)Nc1ccc[c]n1 + [OH] | 114.9
C-H: [CH2]C(=O)Nc1cccc(O)n1 + [H] | 97.9
N-H: CC(=O)[N]c1cccc(O)n1 + [H] | 100.0
C-H: CC(=O)Nc1[c]ccc(O)n1 + [H] | 115.6
C-H: CC(=O)Nc1c[c]cc(O)n1 + [H] | 112.8
C-H: CC(=O)Nc1cc[c]c(O)n1 + [H] | 116.0
O-H: CC(=O)Nc1cccc([O])n1 + [H] | 94.3